## Vibrations (calculated, isolated molecules, harmonic)

### C=C/C=C\[C@H]1C[C@H]1CN, C8H13N

Harmonic vibrations (cm^-1): 25, 92, 118, 141, 207, 218, 281, 326, 355, 379, 467, 528, 650, 680, 771, 814, 836, 855, 868, 921, 930, 964, 974, 982, 1016, 1024, 1063, 1080, 1114, 1133, 1174, 1206, 1215, 1233, 1284, 1314, 1320, 1356, 1389, 1416, 1454, 1485, 1503, 1522, 1640, 1657, 1695, 2991, 3066, 3138, 3145, 3147, 3166, 3168, 3173, 3192, 3232, 3243, 3495, 3586
Zero-point energy: 510.9 kJ/mol
Entropy at 298.15 K (vibrations below 60 cm^-1 counted as 60): 407.4 J/(mol K)
Rotational constants (GHz): 2.789, 0.839, 0.723

### CO[C@](O)(CC(C)(C)C)C(F)(F)F, C8H15F3O2

Harmonic vibrations (cm^-1): 58, 87, 111, 124, 144, 188, 205, 221, 244, 262, 285, 300, 315, 330, 348, 370, 380, 388, 418, 430, 448, 509, 543, 586, 657, 683, 760, 796, 854, 940, 953, 961, 967, 997, 1048, 1074, 1088, 1109, 1149, 1186, 1211, 1222, 1231, 1239, 1246, 1292, 1314, 1354, 1394, 1403, 1410, 1428, 1440, 1472, 1483, 1489, 1492, 1495, 1506, 1518, 1519, 1527, 1530, 3023, 3035, 3038, 3042, 3052, 3096, 3098, 3101, 3103, 3108, 3116, 3142, 3156, 3158, 3800
Zero-point energy: 608.9 kJ/mol
Entropy at 298.15 K (vibrations below 60 cm^-1 counted as 60): 487.6 J/(mol K)
Rotational constants (GHz): 1.047, 0.683, 0.554

### O=C(N[C@H]1CN[C@]2(F)[C@H]1C[C@H](CO)[C@H]2NO)[C@H]1CCCCOC1, C15H26FN3O4

Harmonic vibrations (cm^-1): 14, 28, 30, 55, 66, 80, 94, 110, 136, 149, 183, 191, 206, 232, 243, 248, 271, 284, 286, 308, 317, 357, 372, 378, 384, 396, 440, 465, 477, 500, 532, 535, 544, 564, 586, 599, 643, 667, 679, 740, 772, 784, 813, 823, 842, 863, 873, 888, 893, 907, 930, 934, 954, 962, 971, 986, 998, 1021, 1038, 1041, 1049, 1057, 1076, 1086, 1094, 1109, 1112, 1117, 1154, 1170, 1179, 1188, 1197, 1204, 1208, 1223, 1224, 1236, 1251, 1262, 1270, 1279, 1292, 1301, 1304, 1309, 1321, 1336, 1339, 1348, 1358, 1360, 1372, 1374, 1381, 1388, 1400, 1400, 1408, 1417, 1418, 1427, 1431, 1453, 1480, 1483, 1493, 1497, 1504, 1506, 1510, 1522, 1524, 1534, 1743, 2988, 3006, 3016, 3018, 3018, 3022, 3024, 3026, 3043, 3045, 3068, 3071, 3075, 3076, 3082, 3093, 3096, 3102, 3112, 3131, 3134, 3465, 3561, 3621, 3786, 3829
Zero-point energy: 1117.7 kJ/mol
Entropy at 298.15 K (vibrations below 60 cm^-1 counted as 60): 639.4 J/(mol K)
Rotational constants (GHz): 0.423, 0.171, 0.137

### O=C(N[C@H]1CN[C@]2(F)[C@H]1C[C@H](CO)[C@@H]2NO)[C@@H]1CCCCOC1, C15H26FN3O4

Harmonic vibrations (cm^-1): 35, 42, 59, 80, 97, 101, 113, 125, 150, 163, 168, 201, 213, 226, 241, 261, 270, 279, 289, 313, 331, 338, 364, 370, 386, 406, 440, 457, 491, 504, 522, 547, 560, 577, 595, 613, 645, 672, 688, 718, 770, 797, 807, 819, 828, 864, 874, 889, 907, 922, 926, 930, 946, 966, 982, 992, 1000, 1025, 1030, 1038, 1057, 1060, 1071, 1084, 1090, 1101, 1117, 1133, 1138, 1153, 1165, 1167, 1197, 1200, 1209, 1222, 1236, 1243, 1258, 1265, 1280, 1282, 1286, 1291, 1292, 1303, 1314, 1317, 1334, 1348, 1351, 1358, 1366, 1376, 1384, 1387, 1392, 1395, 1400, 1410, 1424, 1453, 1459, 1472, 1479, 1495, 1497, 1510, 1516, 1524, 1528, 1528, 1551, 1587, 1729, 2986, 2997, 3007, 3016, 3025, 3028, 3032, 3040, 3044, 3053, 3060, 3069, 3070, 3079, 3086, 3090, 3096, 3111, 3122, 3126, 3129, 3488, 3498, 3607, 3652, 3860
Zero-point energy: 1119.2 kJ/mol
Entropy at 298.15 K (vibrations below 60 cm^-1 counted as 60): 626.4 J/(mol K)
Rotational constants (GHz): 0.459, 0.168, 0.164

### C=Cc1ccccc1NCc1ccc(N(C)C)cc1, C17H20N2

Harmonic vibrations (cm^-1): 12, 28, 34, 68, 76, 104, 114, 148, 164, 178, 188, 215, 245, 266, 274, 337, 361, 391, 414, 420, 439, 482, 489, 507, 519, 552, 581, 588, 621, 650, 669, 722, 740, 760, 771, 790, 821, 829, 844, 864, 891, 933, 951, 953, 971, 971, 984, 1006, 1030, 1032, 1045, 1078, 1086, 1092, 1134, 1147, 1148, 1157, 1177, 1196, 1210, 1214, 1235, 1256, 1270, 1284, 1312, 1332, 1342, 1348, 1359, 1379, 1385, 1446, 1452, 1463, 1480, 1486, 1495, 1497, 1504, 1518, 1523, 1536, 1543, 1568, 1616, 1625, 1652, 1669, 1675, 2981, 2983, 2987, 3051, 3088, 3090, 3134, 3139, 3143, 3149, 3169, 3175, 3179, 3186, 3205, 3212, 3222, 3222, 3240, 3590
Zero-point energy: 873.8 kJ/mol
Entropy at 298.15 K (vibrations below 60 cm^-1 counted as 60): 573.1 J/(mol K)
Rotational constants (GHz): 0.929, 0.140, 0.131